Calculated bond strengths (isolated molecules, 298.15 K, machine-learned potential, ±2 kJ/mol)

C=CCCF

bond	radicals formed	bond dissociation enthalpy (kJ/mol)
C-C	allyl radical ([CH2]C=C) + [CH2]F	323
C-H	C=C[CH]CF + hydrogen atom ([H])	360
C-H	C=CC[CH]F + hydrogen atom ([H])	417
C-C	vinyl radical ([CH]=C) + [CH2]CF	423
C-H	C=[C]CCF + hydrogen atom ([H])	453
C-H	[CH]=CCCF + hydrogen atom ([H])	465
C-F	[CH2]CC=C + fluorine atom ([F])	473

C=C(C)CC(=N)OC

bond	radicals formed	bond dissociation enthalpy (kJ/mol)
C-O	C=C(C)CC(=N)[O] + methyl radical ([CH3])	335
C-C	[CH2]C(=C)C + CO[C]=N	343
C-H	C=C(C)[CH]C(=N)OC + hydrogen atom ([H])	363
C-H	[CH2]C(=C)CC(=N)OC + hydrogen atom ([H])	371
C-C	C=[C]C + [CH2]C(=N)OC	389
C-H	[CH2]OC(=N)CC(=C)C + hydrogen atom ([H])	415
N-H	C=C(C)CC(=[N])OC + hydrogen atom ([H])	415
C-O	C=C(C)C[C]=N + methoxy radical (C[O])	416
C-C	C=[C]CC(=N)OC + methyl radical ([CH3])	419
C-H	[CH]=C(C)CC(=N)OC + hydrogen atom ([H])	470

Cc1cnc(CCO)o1

bond	radicals formed	bond dissociation enthalpy (kJ/mol)
C-C	[CH2]c1ncc(C)o1 + [CH2]O	323
C-H	[CH2]c1cnc(CCO)o1 + hydrogen atom ([H])	369
C-H	Cc1cnc([CH]CO)o1 + hydrogen atom ([H])	374
C-H	Cc1cnc(C[CH]O)o1 + hydrogen atom ([H])	397
C-O	[CH2]Cc1ncc(C)o1 + hydroxyl radical ([OH])	408
O-H	Cc1cnc(CC[O])o1 + hydrogen atom ([H])	453
C-C	methyl radical ([CH3]) + OCCc1nc[c]o1	481
C-C	Cc1cn[c]o1 + [CH2]CO	483
C-H	Cc1[c]nc(CCO)o1 + hydrogen atom ([H])	500

NS(=O)(=O)c1cnoc1

bond	radicals formed	bond dissociation enthalpy (kJ/mol)
N-S	amino radical ([NH2]) + O=[S](=O)c1cnoc1	329
C-S	N[S](=O)=O + [c]1cnoc1	377
N-H	[NH]S(=O)(=O)c1cnoc1 + hydrogen atom ([H])	446
C-H	NS(=O)(=O)c1[c]noc1 + hydrogen atom ([H])	496
C-H	NS(=O)(=O)c1[c]onc1 + hydrogen atom ([H])	505

CS(=O)(=O)c1ncno1

bond	radicals formed	bond dissociation enthalpy (kJ/mol)
C-S	methyl radical ([CH3]) + O=[S](=O)c1ncno1	320
C-S	C[S](=O)=O + [c]1ncno1	329
C-H	[CH2]S(=O)(=O)c1ncno1 + hydrogen atom ([H])	441
C-H	CS(=O)(=O)c1n[c]no1 + hydrogen atom ([H])	502

C=CCOC=CC(C)C

bond	radicals formed	bond dissociation enthalpy (kJ/mol)
C-O	allyl radical ([CH2]C=C) + CC(C)C=C[O]	197
C-C	C=CCOC=C[CH]C + methyl radical ([CH3])	312
C-H	C=C[CH]OC=CC(C)C + hydrogen atom ([H])	342
C-H	C=CCOC=C[C](C)C + hydrogen atom ([H])	350
C-C	vinyl radical ([CH]=C) + [CH2]OC=CC(C)C	411
C-C	[CH]=COCC=C + isopropyl radical (C[CH]C)	417
C-O	C=CC[O] + [CH]=CC(C)C	419
C-H	[CH2]C(C)C=COCC=C + hydrogen atom ([H])	426
C-H	C=[C]COC=CC(C)C + hydrogen atom ([H])	458
C-H	C=CCO[C]=CC(C)C + hydrogen atom ([H])	458
C-H	C=CCOC=[C]C(C)C + hydrogen atom ([H])	460
C-H	[CH]=CCOC=CC(C)C + hydrogen atom ([H])	467

CC(C)CN=CCCl

bond	radicals formed	bond dissociation enthalpy (kJ/mol)
C-Cl	[CH2]C=NCC(C)C + chlorine atom ([Cl])	302
C-C	isopropyl radical (C[CH]C) + [CH2]N=CCCl	322
C-N	[CH2]C(C)C + [N]=CCCl	326
C-H	CC(C)[CH]N=CCCl + hydrogen atom ([H])	361
C-H	CC(C)CN=C[CH]Cl + hydrogen atom ([H])	364
C-C	[CH]=NCC(C)C + [CH2]Cl	367
C-C	methyl radical ([CH3]) + C[CH]CN=CCCl	376
C-H	C[C](C)CN=CCCl + hydrogen atom ([H])	410
C-H	CC(C)CN=[C]CCl + hydrogen atom ([H])	414
C-H	[CH2]C(C)CN=CCCl + hydrogen atom ([H])	429